## Acidities, calculated (isolated molecules, 298.15 K, machine-learned potential, ±2 kJ/mol)

### CC(=O)CC(CO)OP(=O)(O)O

ion formed: atom | deprotonation enthalpy (kJ/mol)
- CC(=O)CC(CO)OP(=O)([O-])O: O | 1336

### CC(=O)OC(O)COP(=O)(O)O

- CC(=O)OC(O)COP(=O)([O-])O: O | 1335

### CC(C)(C)C(CO)OP(=O)(O)O

- CC(C)(C)C(CO)OP(=O)([O-])O: O | 1345

### CC(C)(C)C(O)COP(=O)(O)O

- CC(C)(C)C(O)COP(=O)([O-])O: O | 1352